Relaxed molecules: calculated positions (Å); atoms in the order of the SMILES, hydrogens last

C#CCC[C@@H](Cl)[S@](C)=O

atom,x (Å),y (Å),z (Å)
C1,-0.421,-0.915,-3.078
C2,-1.086,-0.331,-2.262
C3,-1.856,0.359,-1.228
C4,-1.358,0.026,0.180
C5,0.090,0.404,0.393
Cl6,0.333,2.166,0.308
S7,0.614,-0.165,2.051
C8,2.371,0.115,1.820
O9,0.419,-1.633,2.032
H10,0.152,-1.431,-3.809
H11,-1.802,1.435,-1.397
H12,-2.905,0.074,-1.309
H13,-1.436,-1.047,0.360
H14,-1.977,0.541,0.917
H15,0.740,-0.062,-0.347
H16,2.704,-0.472,0.965
H17,2.564,1.175,1.679
H18,2.854,-0.241,2.726

Bonds of each atom but hydrogen, with their lengths:
C1: C2 1.204, H10 1.063
C2: C1 1.204, C3 1.462
C3: C2 1.462, C4 1.530, H11 1.091, H12 1.090
C4: C3 1.530, C5 1.512, H13 1.091, H14 1.092
C5: C4 1.512, Cl6 1.781, S7 1.830, H15 1.090
Cl6: C5 1.781
S7: C5 1.830, C8 1.794, O9 1.481
C8: S7 1.794, H16 1.089, H17 1.087, H18 1.087
O9: S7 1.481

Double bond: S7=O9
Triple bond: C1#C2

Angles: C1–C2–C3 178°, C2–C3–C4 112°, C3–C4–C5 113°, C4–C5–Cl6 112°, C4–C5–S7 109°, Cl6–C5–S7 108°, C5–S7–C8 97°, C5–S7–O9 105°, C8–S7–O9 106°

ClCCl (dichloromethane)

atom,x (Å),y (Å),z (Å)
Cl1,1.429,-0.871,-0.191
C2,-0.072,-0.004,0.132
Cl3,-0.626,0.916,-1.268
H4,-0.835,-0.729,0.383
H5,0.104,0.689,0.944

Bonds of each atom but hydrogen, with their lengths:
Cl1: C2 1.763
C2: Cl1 1.763, Cl3 1.764, H4 1.082, H5 1.082
Cl3: C2 1.764

Angles: Cl1–C2–Cl3 112°

CC(=O)O[C@@H](CC#N)N=O

atom,x (Å),y (Å),z (Å)
C1,-1.828,-0.525,-1.832
C2,-1.215,-0.736,-0.488
O3,-1.528,-1.554,0.329
O4,-0.192,0.151,-0.286
C5,0.402,0.098,0.974
C6,1.762,0.770,0.905
C7,2.680,0.019,0.053
N8,3.398,-0.587,-0.620
N9,-0.385,0.841,2.025
O10,-1.460,1.210,1.643
H11,-2.289,0.462,-1.859
H12,-1.058,-0.555,-2.599
H13,-2.575,-1.289,-2.012
H14,0.462,-0.923,1.351
H15,1.649,1.779,0.509
H16,2.175,0.841,1.909

Bonds of each atom but hydrogen, with their lengths:
C1: C2 1.492, H11 1.090, H12 1.087, H13 1.084
C2: C1 1.492, O3 1.198, O4 1.369
O3: C2 1.198
O4: C2 1.369, C5 1.394
C5: O4 1.394, C6 1.519, N9 1.509, H14 1.090
C6: C5 1.519, C7 1.460, H15 1.090, H16 1.088
C7: C6 1.460, N8 1.156
N8: C7 1.156
N9: C5 1.509, O10 1.199
O10: N9 1.199

Double bonds: C2=O3, N9=O10
Triple bond: C7#N8

Angles: C1–C2–O3 127°, C1–C2–O4 110°, O3–C2–O4 122°, C2–O4–C5 115°, O4–C5–C6 109°, O4–C5–N9 113°, C6–C5–N9 106°, C5–C6–C7 111°, C6–C7–N8 179°, C5–N9–O10 113°

CN(CC#N)C(=O)CC(C)(C)C

atom,x (Å),y (Å),z (Å)
C1,-0.440,-2.360,0.165
N2,-0.433,-1.569,-1.050
C3,-1.485,-1.890,-1.991
C4,-2.804,-1.487,-1.472
N5,-3.821,-1.179,-1.015
C6,0.243,-0.389,-1.267
O7,0.020,0.272,-2.269
C8,1.272,0.069,-0.262
C9,0.764,1.191,0.671
C10,0.430,2.448,-0.128
C11,1.888,1.508,1.655
C12,-0.472,0.739,1.447
H13,-0.388,-3.417,-0.097
H14,-1.352,-2.187,0.740
H15,0.411,-2.119,0.787
H16,-1.501,-2.963,-2.177
H17,-1.292,-1.360,-2.918
H18,2.100,0.462,-0.853
H19,1.661,-0.750,0.340
H20,1.300,2.792,-0.689
H21,-0.374,2.270,-0.839
H22,0.125,3.244,0.553
H23,1.585,2.307,2.333
H24,2.785,1.835,1.129
H25,2.144,0.635,2.257
H26,-1.299,0.491,0.779
H27,-0.257,-0.131,2.069
H28,-0.812,1.540,2.104

Bonds of each atom but hydrogen, with their lengths:
C1: N2 1.450, H13 1.090, H14 1.092, H15 1.081
N2: C1 1.450, C3 1.447, C6 1.377
C3: N2 1.447, C4 1.474, H16 1.089, H17 1.085
C4: C3 1.474, N5 1.157
N5: C4 1.157
C6: N2 1.377, O7 1.221, C8 1.510
O7: C6 1.221
C8: C6 1.510, C9 1.545, H18 1.091, H19 1.088
C9: C8 1.545, C10 1.526, C11 1.527, C12 1.528
C10: C9 1.526, H20 1.091, H21 1.088, H22 1.091
C11: C9 1.527, H23 1.091, H24 1.090, H25 1.091
C12: C9 1.528, H26 1.092, H27 1.091, H28 1.090

Double bond: C6=O7
Triple bond: C4#N5

Angles: C1–N2–C3 115°, C1–N2–C6 127°, C3–N2–C6 116°, N2–C3–C4 111°, C3–C4–N5 177°, N2–C6–O7 120°, N2–C6–C8 119°, O7–C6–C8 120°, C6–C8–C9 113°, C8–C9–C10 111°, C8–C9–C11 107°, C8–C9–C12 111°, C10–C9–C11 109°, C10–C9–C12 109°, C11–C9–C12 109°

C=C[C@@H](N/C=C\C(N)=O)C(C)C

atom,x (Å),y (Å),z (Å)
C1,1.409,-0.063,-2.401
C2,0.988,-1.170,-1.793
C3,0.419,-1.232,-0.398
N4,0.335,0.066,0.225
C5,1.255,0.533,1.086
C6,1.335,1.814,1.540
C7,0.425,2.838,1.065
N8,0.618,4.101,1.558
O9,-0.466,2.629,0.235
C10,-0.946,-1.944,-0.382
C11,-1.374,-2.256,1.046
C12,-2.016,-1.134,-1.107
H13,1.801,-0.100,-3.407
H14,1.370,0.901,-1.911
H15,1.037,-2.121,-2.313
H16,1.100,-1.832,0.216
H17,-0.280,0.781,-0.151
H18,1.968,-0.202,1.439
H19,2.107,2.064,2.250
H20,1.166,4.232,2.386
H21,-0.105,4.769,1.364
H22,-0.804,-2.886,-0.918
H23,-1.501,-1.334,1.614
H24,-0.633,-2.872,1.557
H25,-2.323,-2.792,1.055
H26,-2.945,-1.702,-1.161
H27,-1.712,-0.882,-2.121
H28,-2.232,-0.208,-0.574

Bonds of each atom but hydrogen, with their lengths:
C1: C2 1.331, H13 1.080, H14 1.082
C2: C1 1.331, C3 1.508, H15 1.085
C3: C2 1.508, N4 1.442, C10 1.540, H16 1.096
N4: C3 1.442, C5 1.344, H17 1.015
C5: N4 1.344, C6 1.361, H18 1.083
C6: C5 1.361, C7 1.450, H19 1.078
C7: C6 1.450, N8 1.369, O9 1.236
N8: C7 1.369, H20 1.002, H21 1.003
O9: C7 1.236
C10: C3 1.540, C11 1.523, C12 1.525, H22 1.093
C11: C10 1.523, H23 1.090, H24 1.091, H25 1.090
C12: C10 1.525, H26 1.090, H27 1.088, H28 1.090

Double bonds: C1=C2, C5=C6, C7=O9

Angles: C1–C2–C3 125°, C2–C3–N4 113°, C2–C3–C10 111°, N4–C3–C10 111°, C3–N4–C5 123°, N4–C5–C6 126°, C5–C6–C7 121°, C6–C7–N8 116°, C6–C7–O9 124°, N8–C7–O9 120°, C3–C10–C11 111°, C3–C10–C12 112°, C11–C10–C12 111°

N#Cc1ccc([C@@H](c2ccccc2)C(F)F)cc1

atom,x (Å),y (Å),z (Å)
N1,2.577,-2.778,4.788
C2,1.937,-2.300,3.950
C3,1.144,-1.704,2.915
C4,-0.120,-1.195,3.213
C5,-0.876,-0.609,2.208
C6,-0.388,-0.522,0.904
C7,-1.253,0.105,-0.171
C8,-0.474,0.915,-1.185
C9,-0.219,2.257,-0.899
C10,0.514,3.046,-1.777
C11,1.001,2.502,-2.961
C12,0.751,1.169,-3.256
C13,0.021,0.376,-2.374
C14,-2.156,-0.936,-0.815
F15,-3.030,-1.411,0.110
F16,-1.446,-2.004,-1.263
C17,0.876,-1.034,0.618
C18,1.641,-1.624,1.613
H19,-0.499,-1.257,4.222
H20,-1.858,-0.220,2.438
H21,-1.946,0.790,0.323
H22,-0.595,2.684,0.021
H23,0.699,4.084,-1.539
H24,1.567,3.114,-3.648
H25,1.126,0.736,-4.173
H26,-0.154,-0.662,-2.617
H27,-2.729,-0.536,-1.650
H28,1.270,-0.965,-0.386
H29,2.621,-2.020,1.390

Bonds of each atom but hydrogen, with their lengths:
N1: C2 1.158
C2: N1 1.158, C3 1.434
C3: C2 1.434, C4 1.395, C18 1.396
C4: C3 1.395, C5 1.387, H19 1.080
C5: C4 1.387, C6 1.395, H20 1.081
C6: C5 1.395, C7 1.516, C17 1.393
C7: C6 1.516, C8 1.514, C14 1.521, H21 1.092
C8: C7 1.514, C9 1.396, C13 1.396
C9: C8 1.396, C10 1.389, H22 1.082
C10: C9 1.389, C11 1.391, H23 1.081
C11: C10 1.391, C12 1.388, H24 1.080
C12: C11 1.388, C13 1.393, H25 1.081
C13: C8 1.396, C12 1.393, H26 1.080
C14: C7 1.521, F15 1.358, F16 1.358, H27 1.089
F15: C14 1.358
F16: C14 1.358
C17: C6 1.393, C18 1.387, H28 1.081
C18: C3 1.396, C17 1.387, H29 1.080

Triple bond: N1#C2
Aromatic bonds: C3:C4, C3:C18, C4:C5, C5:C6, C6:C17, C8:C9, C8:C13, C9:C10, C10:C11, C11:C12, C12:C13, C17:C18

Angles: N1–C2–C3 180°, C2–C3–C4 120°, C2–C3–C18 120°, C4–C3–C18 120°, C3–C4–C5 120°, C4–C5–C6 121°, C5–C6–C7 119°, C5–C6–C17 119°, C7–C6–C17 122°, C6–C7–C8 114°, C6–C7–C14 111°, C8–C7–C14 113°, C7–C8–C9 118°, C7–C8–C13 123°, C9–C8–C13 119°, C8–C9–C10 121°, C9–C10–C11 120°, C10–C11–C12 120°, C11–C12–C13 120°, C8–C13–C12 120°, C7–C14–F15 109°, C7–C14–F16 112°, F15–C14–F16 107°, C6–C17–C18 121°, C3–C18–C17 120°

N#C/C=N/OC(=O)Cc1ccncc1

atom,x (Å),y (Å),z (Å)
N1,2.565,3.752,-1.079
C2,2.500,2.606,-1.228
C3,2.443,1.196,-1.461
N4,1.933,0.472,-0.539
O5,1.968,-0.859,-0.930
C6,1.352,-1.723,-0.033
O7,1.394,-2.882,-0.303
C8,0.645,-1.122,1.155
C9,-0.680,-0.530,0.735
C10,-1.674,-1.343,0.197
C11,-2.882,-0.769,-0.177
N12,-3.156,0.532,-0.052
C13,-2.197,1.302,0.464
C14,-0.954,0.825,0.866
H15,2.821,0.788,-2.391
H16,0.484,-1.949,1.842
H17,1.261,-0.366,1.632
H18,-1.513,-2.405,0.067
H19,-3.669,-1.383,-0.595
H20,-2.430,2.355,0.559
H21,-0.214,1.503,1.268

Bonds of each atom but hydrogen, with their lengths:
N1: C2 1.157
C2: N1 1.157, C3 1.430
C3: C2 1.430, N4 1.278, H15 1.084
N4: C3 1.278, O5 1.388
O5: N4 1.388, C6 1.389
C6: O5 1.389, O7 1.191, C8 1.507
O7: C6 1.191
C8: C6 1.507, C9 1.511, H16 1.087, H17 1.086
C9: C8 1.511, C10 1.392, C14 1.389
C10: C9 1.392, C11 1.389, H18 1.082
C11: C10 1.389, N12 1.335, H19 1.082
N12: C11 1.335, C13 1.334
C13: N12 1.334, C14 1.391, H20 1.083
C14: C9 1.389, C13 1.391, H21 1.081

Double bonds: C3=N4, C6=O7
Triple bond: N1#C2
Aromatic bonds: C9:C10, C9:C14, C10:C11, C11:N12, N12:C13, C13:C14

Angles: N1–C2–C3 178°, C2–C3–N4 117°, C3–N4–O5 109°, N4–O5–C6 114°, O5–C6–O7 116°, O5–C6–C8 118°, O7–C6–C8 126°, C6–C8–C9 110°, C8–C9–C10 120°, C8–C9–C14 122°, C10–C9–C14 118°, C9–C10–C11 119°, C10–C11–N12 124°, C11–N12–C13 117°, N12–C13–C14 124°, C9–C14–C13 119°

FC(F)(F)O[C@@H]1CC[C@H](Br)C1

atom,x (Å),y (Å),z (Å)
F1,0.943,1.207,-3.411
C2,0.004,1.011,-2.505
F3,-0.780,2.098,-2.476
F4,-0.776,0.001,-2.918
O5,0.588,0.768,-1.330
C6,-0.310,0.440,-0.248
C7,0.338,0.920,1.055
C8,0.115,-0.219,2.048
C9,0.216,-1.467,1.184
Br10,2.098,-1.871,0.814
C11,-0.513,-1.079,-0.096
H12,-1.257,0.944,-0.435
H13,1.403,1.048,0.868
H14,-0.064,1.872,1.393
H15,-0.899,-0.179,2.456
H16,0.816,-0.215,2.878
H17,-0.166,-2.368,1.651
H18,-1.575,-1.284,0.046
H19,-0.182,-1.625,-0.973

Bonds of each atom but hydrogen, with their lengths:
F1: C2 1.319
C2: F1 1.319, F3 1.341, F4 1.341, O5 1.334
F3: C2 1.341
F4: C2 1.341
O5: C2 1.334, C6 1.444
C6: O5 1.444, C7 1.532, C11 1.540, H12 1.089
C7: C6 1.532, C8 1.527, H13 1.089, H14 1.087
C8: C7 1.527, C9 1.521, H15 1.094, H16 1.086
C9: C8 1.521, Br10 1.960, C11 1.523, H17 1.084
Br10: C9 1.960
C11: C6 1.540, C9 1.523, H18 1.091, H19 1.085

Angles: F1–C2–F3 108°, F1–C2–F4 108°, F1–C2–O5 109°, F3–C2–F4 106°, F3–C2–O5 113°, F4–C2–O5 113°, C2–O5–C6 115°, O5–C6–C7 108°, O5–C6–C11 112°, C7–C6–C11 106°, C6–C7–C8 105°, C7–C8–C9 103°, C8–C9–Br10 110°, C8–C9–C11 104°, Br10–C9–C11 111°, C6–C11–C9 106°